Computed positions (Å), relaxed molecules. Atoms in the order of the SMILES, hydrogens last

atom x y z
S1 1.63 -1.14 -1.48
C2 1.49 0.37 -0.87
C3 1.41 1.60 -1.75
C4 0.13 1.61 -2.57
Cl5 -1.30 1.65 -1.51
O6 1.40 0.71 0.40
C7 1.28 -0.32 1.41
C8 -0.14 -0.71 1.58
C9 -0.77 -1.84 1.12
C10 -2.15 -1.87 1.44
C11 -2.55 -0.76 2.13
S12 -1.26 0.32 2.40
H13 2.25 1.58 -2.44
H14 1.47 2.49 -1.12
H15 0.06 0.71 -3.17
H16 0.09 2.49 -3.20
H17 1.69 0.13 2.30
H18 1.88 -1.18 1.11
H19 -0.24 -2.61 0.57
H20 -2.82 -2.68 1.16
H21 -3.54 -0.53 2.49

Bonds of each atom but hydrogen, with their lengths:
S1: C2 1.63
C2: S1 1.63, C3 1.51, O6 1.32
C3: C2 1.51, C4 1.52, H13 1.09, H14 1.09
C4: C3 1.52, Cl5 1.78, H15 1.08, H16 1.08
Cl5: C4 1.78
O6: C2 1.32, C7 1.45
C7: O6 1.45, C8 1.48, H17 1.08, H18 1.09
C8: C7 1.48, C9 1.37, S12 1.73
C9: C8 1.37, C10 1.42, H19 1.08
C10: C9 1.42, C11 1.37, H20 1.09
C11: C10 1.37, S12 1.70, H21 1.08
S12: C8 1.73, C11 1.70

Double bond: S1=C2
Aromatic bonds: C8:C9, C8:S12, C9:C10, C10:C11, C11:S12

SMILES: S=C(CCCl)OCc1cccs1

atom x y z
O1 -1.66 -0.59 -0.80
C2 -1.43 0.02 0.22
C3 -1.90 1.38 0.53
C4 -2.66 2.04 -0.35
C5 -3.18 3.42 -0.15
O6 -2.75 4.05 1.04
O7 -0.70 -0.47 1.23
C8 -0.17 -1.80 1.03
C9 1.15 -1.75 0.31
C10 1.21 -1.88 -1.07
C11 2.43 -1.82 -1.74
C12 3.59 -1.62 -1.00
Cl13 5.11 -1.55 -1.82
C14 3.56 -1.50 0.38
C15 2.33 -1.56 1.03
H16 -1.62 1.81 1.48
H17 -2.91 1.55 -1.28
H18 -4.27 3.39 -0.09
H19 -2.94 4.03 -1.03
H20 -1.80 4.20 0.97
H21 -0.04 -2.20 2.04
H22 -0.89 -2.39 0.49
H23 0.30 -2.02 -1.63
H24 2.48 -1.92 -2.81
H25 4.47 -1.35 0.93
H26 2.29 -1.47 2.11

Bonds of each atom but hydrogen, with their lengths:
O1: C2 1.21
C2: O1 1.21, C3 1.47, O7 1.34
C3: C2 1.47, C4 1.34, H16 1.08
C4: C3 1.34, C5 1.49, H17 1.08
C5: C4 1.49, O6 1.41, H18 1.09, H19 1.10
O6: C5 1.41, H20 0.96
O7: C2 1.34, C8 1.45
C8: O7 1.45, C9 1.50, H21 1.09, H22 1.08
C9: C8 1.50, C10 1.39, C15 1.40
C10: C9 1.39, C11 1.39, H23 1.08
C11: C10 1.39, C12 1.39, H24 1.08
C12: C11 1.39, Cl13 1.73, C14 1.39
Cl13: C12 1.73
C14: C12 1.39, C15 1.39, H25 1.07
C15: C9 1.40, C14 1.39, H26 1.08

Double bonds: O1=C2, C3=C4
Aromatic bonds: C9:C10, C9:C15, C10:C11, C11:C12, C12:C14, C14:C15

SMILES: O=C(/C=C/CO)OCc1ccc(Cl)cc1

atom x y z
O1 2.02 -1.95 -0.56
C2 1.23 -1.20 -0.11
C3 1.03 0.27 -0.40
C4 -0.25 0.63 0.31
N5 -1.39 0.77 -0.66
O6 -2.12 1.73 -0.54
O7 -1.50 -0.12 -1.49
C8 -0.56 -0.60 1.17
O9 -1.41 -0.70 1.99
O10 0.31 -1.60 0.86
H11 1.00 0.43 -1.48
H12 1.88 0.81 0.01
H13 -0.24 1.53 0.90

Bonds of each atom but hydrogen, with their lengths:
O1: C2 1.18
C2: O1 1.18, C3 1.51, O10 1.40
C3: C2 1.51, C4 1.51, H11 1.09, H12 1.09
C4: C3 1.51, N5 1.50, C8 1.53, H13 1.08
N5: C4 1.50, O6 1.21, O7 1.22
O6: N5 1.21
O7: N5 1.22
C8: C4 1.53, O9 1.19, O10 1.36
O9: C8 1.19
O10: C2 1.40, C8 1.36

Double bonds: O1=C2, N5=O6, C8=O9

SMILES: O=C1C[C@@H]([N+](=O)[O-])C(=O)O1

atom x y z
C1 2.23 3.13 -2.97
C2 1.35 2.22 -2.24
C3 0.63 1.47 -1.63
C4 -0.26 0.59 -0.94
C5 0.06 -0.10 0.17
C6 1.42 0.05 0.79
C7 -0.92 -1.03 0.86
C8 -2.32 -0.97 0.25
C9 -1.03 -0.66 2.34
C10 -0.42 -2.48 0.74
H11 2.33 2.82 -4.00
H12 3.22 3.16 -2.52
H13 1.82 4.15 -2.96
H14 -1.25 0.49 -1.38
H15 1.86 -0.91 1.03
H16 2.09 0.59 0.13
H17 1.36 0.61 1.73
H18 -2.73 0.04 0.30
H19 -2.32 -1.29 -0.79
H20 -2.99 -1.63 0.80
H21 -1.36 0.37 2.46
H22 -1.76 -1.31 2.83
H23 -0.08 -0.78 2.86
H24 -0.33 -2.77 -0.30
H25 -1.13 -3.15 1.23
H26 0.55 -2.61 1.22

Bonds of each atom but hydrogen, with their lengths:
C1: C2 1.46, H11 1.08, H12 1.09, H13 1.10
C2: C1 1.46, C3 1.21
C3: C2 1.21, C4 1.43
C4: C3 1.43, C5 1.35, H14 1.09
C5: C4 1.35, C6 1.50, C7 1.52
C6: C5 1.50, H15 1.08, H16 1.08, H17 1.10
C7: C5 1.52, C8 1.53, C9 1.53, C10 1.54
C8: C7 1.53, H18 1.09, H19 1.09, H20 1.09
C9: C7 1.53, H21 1.09, H22 1.09, H23 1.09
C10: C7 1.54, H24 1.08, H25 1.09, H26 1.09

Double bond: C4=C5
Triple bond: C2#C3

SMILES: CC#C/C=C(\C)C(C)(C)C

atom x y z
F1 2.62 -0.63 -0.30
C2 1.32 -0.36 -0.26
N3 0.64 -0.65 -1.34
C4 -0.67 -0.39 -1.33
C5 -1.32 0.17 -0.24
C6 -0.58 0.47 0.90
C7 0.78 0.20 0.90
Br8 1.85 0.57 2.39
H9 -1.21 -0.63 -2.23
H10 -2.38 0.36 -0.27
H11 -1.04 0.90 1.78

Bonds of each atom but hydrogen, with their lengths:
F1: C2 1.33
C2: F1 1.33, N3 1.31, C7 1.40
N3: C2 1.31, C4 1.34
C4: N3 1.34, C5 1.39, H9 1.08
C5: C4 1.39, C6 1.39, H10 1.08
C6: C5 1.39, C7 1.39, H11 1.08
C7: C2 1.40, C6 1.39, Br8 1.87
Br8: C7 1.87

Aromatic bonds: C2:N3, C2:C7, N3:C4, C4:C5, C5:C6, C6:C7

SMILES: Fc1ncccc1Br

atom x y z
C1 3.21 -3.66 -1.12
O2 2.81 -3.00 0.07
C3 2.05 -1.88 -0.07
C4 1.67 -1.25 1.12
C5 0.90 -0.11 1.08
C6 0.48 0.44 -0.14
C7 -0.37 1.69 -0.17
C8 0.29 2.95 0.43
C9 -0.86 3.75 1.07
C10 -1.89 2.70 1.35
C11 -1.61 1.59 0.67
O12 -2.34 0.42 0.79
C13 -2.69 -0.21 -0.36
C14 -3.22 -1.58 -0.06
O15 -2.59 0.28 -1.45
C16 0.86 -0.20 -1.31
C17 1.64 -1.36 -1.29
H18 3.81 -4.51 -0.80
H19 2.35 -4.01 -1.68
H20 3.81 -3.00 -1.75
H21 1.99 -1.69 2.06
H22 0.60 0.36 2.01
H23 -0.66 1.87 -1.21
H24 0.98 2.64 1.21
H25 0.85 3.51 -0.31
H26 -0.54 4.28 1.96
H27 -1.26 4.50 0.37
H28 -2.76 2.84 1.98
H29 -3.70 -1.99 -0.95
H30 -2.38 -2.21 0.23
H31 -3.92 -1.54 0.77
H32 0.53 0.19 -2.26
H33 1.92 -1.83 -2.22

Bonds of each atom but hydrogen, with their lengths:
C1: O2 1.42, H18 1.09, H19 1.08, H20 1.09
O2: C1 1.42, C3 1.36
C3: O2 1.36, C4 1.40, C17 1.39
C4: C3 1.40, C5 1.38, H21 1.09
C5: C4 1.38, C6 1.40, H22 1.08
C6: C5 1.40, C7 1.51, C16 1.39
C7: C6 1.51, C8 1.54, C11 1.50, H23 1.09
C8: C7 1.54, C9 1.54, H24 1.09, H25 1.08
C9: C8 1.54, C10 1.50, H26 1.08, H27 1.10
C10: C9 1.50, C11 1.33, H28 1.08
C11: C7 1.50, C10 1.33, O12 1.38
O12: C11 1.38, C13 1.36
C13: O12 1.36, C14 1.50, O15 1.20
C14: C13 1.50, H29 1.09, H30 1.09, H31 1.09
O15: C13 1.20
C16: C6 1.39, C17 1.40, H32 1.08
C17: C3 1.39, C16 1.40, H33 1.08

Double bonds: C10=C11, C13=O15
Aromatic bonds: C3:C4, C3:C17, C4:C5, C5:C6, C6:C16, C16:C17

SMILES: COc1ccc([C@@H]2CCC=C2OC(C)=O)cc1

atom x y z
C1 1.92 -0.46 -0.54
N2 0.53 -0.73 -0.25
C3 -0.31 0.16 0.10
C4 -0.05 1.62 0.28
O5 -0.93 2.37 0.65
C6 -1.73 -0.29 0.37
O7 -1.88 -1.67 0.17
H8 2.53 -1.06 0.13
H9 2.23 0.58 -0.45
H10 2.12 -0.80 -1.55
H11 0.96 2.00 0.08
H12 -2.40 0.27 -0.29
H13 -1.99 -0.02 1.39
H14 -1.01 -1.99 -0.10

Bonds of each atom but hydrogen, with their lengths:
C1: N2 1.45, H8 1.09, H9 1.09, H10 1.08
N2: C1 1.45, C3 1.27
C3: N2 1.27, C4 1.49, C6 1.51
C4: C3 1.49, O5 1.21, H11 1.10
O5: C4 1.21
C6: C3 1.51, O7 1.40, H12 1.09, H13 1.09
O7: C6 1.40, H14 0.97

Double bonds: N2=C3, C4=O5

SMILES: C/N=C(\C=O)CO

atom x y z
Br1 -1.62 3.51 0.61
C2 -0.61 1.90 0.80
C3 0.84 1.91 0.46
C4 -0.14 1.18 -0.42
C5 -0.17 -0.30 -0.44
C6 0.81 -1.18 -0.06
C7 0.43 -2.54 -0.20
C8 -0.84 -2.67 -0.69
S9 -1.57 -1.15 -0.97
H10 -0.96 1.32 1.64
H11 1.49 1.33 1.10
H12 1.26 2.82 0.08
H13 -0.37 1.67 -1.36
H14 1.78 -0.86 0.30
H15 1.06 -3.37 0.04
H16 -1.38 -3.58 -0.90

Bonds of each atom but hydrogen, with their lengths:
Br1: C2 1.91
C2: Br1 1.91, C3 1.49, C4 1.49, H10 1.08
C3: C2 1.49, C4 1.51, H11 1.08, H12 1.07
C4: C2 1.49, C3 1.51, C5 1.48, H13 1.08
C5: C4 1.48, C6 1.37, S9 1.72
C6: C5 1.37, C7 1.42, H14 1.08
C7: C6 1.42, C8 1.37, H15 1.07
C8: C7 1.37, S9 1.71, H16 1.08
S9: C5 1.72, C8 1.71

Aromatic bonds: C5:C6, C5:S9, C6:C7, C7:C8, C8:S9

SMILES: Br[C@@H]1C[C@H]1c1cccs1